**Vibrations (computed, gas phase, harmonic)**

**CN(C)COC(=S)Cc1ccc([N+](=O)[O-])cc1, C11H14N2O3S**

Harmonic vibrations (cm^-1): 11, 24, 33, 49, 57, 71, 103, 137, 201, 202, 209, 231, 244, 292, 301, 366, 388, 402, 418, 456, 479, 517, 529, 535, 605, 640, 674, 712, 754, 794, 822, 848, 850, 872, 881, 897, 969, 985, 996, 1036, 1041, 1078, 1115, 1117, 1125, 1133, 1149, 1191, 1198, 1219, 1230, 1235, 1302, 1330, 1341, 1356, 1360, 1366, 1386, 1422, 1447, 1449, 1470, 1482, 1489, 1501, 1504, 1513, 1531, 1534, 1585, 1648, 1655, 2989, 2992, 3064, 3078, 3086, 3087, 3129, 3132, 3145, 3146, 3191, 3192, 3234, 3234
Zero-point energy: 154.1 kcal/mol
Entropy at 298.15 K (vibrations below 60 cm^-1 counted as 60): 557.3 J/(mol K)
Rotational constants (GHz): 0.640, 0.221, 0.182

**CC(=O)O[C@@H]1N[C@@H]1C, C5H9NO2**

Harmonic vibrations (cm^-1): 38, 55, 94, 166, 196, 250, 366, 375, 483, 553, 608, 676, 810, 822, 926, 930, 984, 1008, 1050, 1072, 1080, 1106, 1157, 1226, 1254, 1271, 1283, 1390, 1410, 1430, 1476, 1481, 1487, 1503, 1510, 1804, 3048, 3066, 3121, 3137, 3142, 3153, 3182, 3184, 3542
Zero-point energy: 88.5 kcal/mol
Entropy at 298.15 K (vibrations below 60 cm^-1 counted as 60): 388.5 J/(mol K)
Rotational constants (GHz): 3.874, 1.359, 1.288

**Cc1ccccc1CN[C@@H]1CC[C@@H](S(N)(=O)=O)NC1, C13H21N3O2S**

Harmonic vibrations (cm^-1): 15, 26, 38, 64, 84, 112, 126, 143, 163, 178, 233, 238, 266, 281, 302, 311, 341, 378, 394, 410, 434, 450, 470, 479, 487, 507, 520, 548, 570, 593, 611, 677, 732, 736, 758, 787, 804, 826, 857, 867, 886, 892, 908, 937, 959, 978, 999, 1002, 1010, 1015, 1042, 1065, 1072, 1082, 1099, 1133, 1139, 1145, 1148, 1159, 1176, 1185, 1199, 1215, 1240, 1254, 1267, 1275, 1300, 1318, 1330, 1336, 1341, 1347, 1376, 1383, 1392, 1406, 1414, 1414, 1479, 1484, 1489, 1492, 1495, 1502, 1508, 1510, 1515, 1533, 1598, 1628, 1656, 2985, 3004, 3014, 3034, 3035, 3038, 3047, 3070, 3081, 3103, 3106, 3109, 3134, 3161, 3172, 3191, 3206, 3482, 3503, 3523, 3639
Zero-point energy: 214.7 kcal/mol
Entropy at 298.15 K (vibrations below 60 cm^-1 counted as 60): 576.1 J/(mol K)
Rotational constants (GHz): 0.738, 0.149, 0.142

**NC[C@@]12OC[C@@H]1CCC[C@H]2[N+](=O)[O-], C8H14N2O3**

Harmonic vibrations (cm^-1): 52, 76, 107, 133, 185, 210, 263, 279, 319, 329, 336, 370, 402, 438, 495, 517, 645, 681, 718, 772, 809, 848, 856, 862, 875, 906, 929, 959, 983, 995, 1010, 1046, 1091, 1106, 1118, 1136, 1155, 1167, 1181, 1210, 1223, 1267, 1287, 1309, 1328, 1337, 1350, 1374, 1375, 1392, 1396, 1400, 1409, 1416, 1484, 1492, 1495, 1506, 1533, 1603, 1667, 3041, 3042, 3049, 3056, 3065, 3089, 3090, 3091, 3099, 3104, 3114, 3131, 3508, 3599
Zero-point energy: 144.8 kcal/mol
Entropy at 298.15 K (vibrations below 60 cm^-1 counted as 60): 443.7 J/(mol K)
Rotational constants (GHz): 1.092, 0.878, 0.616

**FC(F)(F)[C@H]1CC[C@@H](c2cccs2)CC1, C11H13F3S**

Harmonic vibrations (cm^-1): 20, 42, 55, 129, 155, 172, 216, 233, 248, 334, 348, 374, 396, 446, 459, 522, 538, 562, 575, 613, 645, 679, 708, 724, 764, 798, 832, 839, 862, 878, 914, 919, 927, 955, 1018, 1053, 1060, 1078, 1102, 1104, 1118, 1141, 1170, 1185, 1206, 1235, 1239, 1285, 1303, 1316, 1330, 1342, 1344, 1373, 1375, 1387, 1395, 1413, 1434, 1482, 1485, 1496, 1503, 1517, 1570, 3021, 3022, 3035, 3042, 3052, 3055, 3086, 3088, 3102, 3104, 3202, 3224, 3254
Zero-point energy: 140.4 kcal/mol
Entropy at 298.15 K (vibrations below 60 cm^-1 counted as 60): 478.2 J/(mol K)
Rotational constants (GHz): 1.174, 0.305, 0.281